## Effects of one substituent, calculated (gas phase, 298.15 K, ±0.7 kcal/mol)

### Addition of hydrogen cyanide to the carbonyl group with C#N

| substituent | molecule | product | reaction enthalpy (kcal/mol) |
| --- | --- | --- | --- |
| cyclopropyl | [N-]=[N+]=NCC(=O)CC1CC1 | N#CC(O)(CN=[N+]=[N-])CC1CC1 | -13.6 |
| phenyl | [N-]=[N+]=NCC(=O)Cc1ccccc1 | N#CC(O)(CN=[N+]=[N-])Cc1ccccc1 | -13.6 |
| mercapto | [N-]=[N+]=NCC(=O)CS | N#CC(O)(CS)CN=[N+]=[N-] | -13.4 |
| fluoro | [N-]=[N+]=NCC(=O)CF | N#CC(O)(CF)CN=[N+]=[N-] | -13.0 |
| ethyl | CCCC(=O)CN=[N+]=[N-] | CCCC(O)(C#N)CN=[N+]=[N-] | -12.0 |
| H | CC(=O)CN=[N+]=[N-] | CC(O)(C#N)CN=[N+]=[N-] | -11.9 |
| benzyl | [N-]=[N+]=NCC(=O)CCc1ccccc1 | N#CC(O)(CCc1ccccc1)CN=[N+]=[N-] | -11.2 |

### Bond dissociation enthalpy

| substituent | molecule | product | bond dissociation enthalpy (kcal/mol) |
| --- | --- | --- | --- |
| dimethylamino | CN(C)c1c[nH]c2cc([N+](=O)[O-])ccc12 | CN(C)c1[c][nH]c2cc([N+](=O)[O-])ccc12 + [H] | 110.3 |
| hydroxy | O=[N+]([O-])c1ccc2c(O)c[nH]c2c1 | O=[N+]([O-])c1ccc2c(O)[c][nH]c2c1 + [H] | 114.4 |
| carbamoyl | NC(=O)c1c[nH]c2cc([N+](=O)[O-])ccc12 | NC(=O)c1[c][nH]c2cc([N+](=O)[O-])ccc12 + [H] | 118.5 |
| tert-butyl | CC(C)(C)c1c[nH]c2cc([N+](=O)[O-])ccc12 | CC(C)(C)c1[c][nH]c2cc([N+](=O)[O-])ccc12 + [H] | 118.9 |
| isopropyl | CC(C)c1c[nH]c2cc([N+](=O)[O-])ccc12 | CC(C)c1[c][nH]c2cc([N+](=O)[O-])ccc12 + [H] | 119.1 |
| hydroxymethyl | O=[N+]([O-])c1ccc2c(CO)c[nH]c2c1 | O=[N+]([O-])c1ccc2c(CO)[c][nH]c2c1 + [H] | 119.5 |
| vinyl | C=Cc1c[nH]c2cc([N+](=O)[O-])ccc12 | C=Cc1[c][nH]c2cc([N+](=O)[O-])ccc12 + [H] | 119.7 |
| ethynyl | C#Cc1c[nH]c2cc([N+](=O)[O-])ccc12 | C#Cc1[c][nH]c2cc([N+](=O)[O-])ccc12 + [H] | 120.5 |
| cyano | N#Cc1c[nH]c2cc([N+](=O)[O-])ccc12 | N#Cc1[c][nH]c2cc([N+](=O)[O-])ccc12 + [H] | 121.0 |
| bromo | O=[N+]([O-])c1ccc2c(Br)c[nH]c2c1 | O=[N+]([O-])c1ccc2c(Br)[c][nH]c2c1 + [H] | 121.1 |
| chloro | O=[N+]([O-])c1ccc2c(Cl)c[nH]c2c1 | O=[N+]([O-])c1ccc2c(Cl)[c][nH]c2c1 + [H] | 121.2 |
| nitro | O=[N+]([O-])c1ccc2c([N+](=O)[O-])c[nH]c2c1 | O=[N+]([O-])c1ccc2c([N+](=O)[O-])[c][nH]c2c1 + [H] | 122.3 |

| substituent | molecule | product | bond dissociation enthalpy (kcal/mol) |
| --- | --- | --- | --- |
| methyl | CCOC(=O)c1cccc(C(C)(C)C)c1 | CCOC(=O)c1c[c]cc(C(C)(C)C)c1 + [H] | 112.6 |
| dimethylamino | CN(C)COC(=O)c1cccc(C(C)(C)C)c1 | CN(C)COC(=O)c1c[c]cc(C(C)(C)C)c1 + [H] | 112.6 |
| isopropyl | CC(C)COC(=O)c1cccc(C(C)(C)C)c1 | CC(C)COC(=O)c1c[c]cc(C(C)(C)C)c1 + [H] | 112.6 |
| cyclopropyl | CC(C)(C)c1cccc(C(=O)OCC2CC2)c1 | CC(C)(C)c1c[c]cc(C(=O)OCC2CC2)c1 + [H] | 112.6 |
| ethynyl | C#CCOC(=O)c1cccc(C(C)(C)C)c1 | C#CCOC(=O)c1c[c]cc(C(C)(C)C)c1 + [H] | 112.7 |
| methylthio | CSCOC(=O)c1cccc(C(C)(C)C)c1 | CSCOC(=O)c1c[c]cc(C(C)(C)C)c1 + [H] | 112.7 |
| mercapto | CC(C)(C)c1cccc(C(=O)OCS)c1 | CC(C)(C)c1c[c]cc(C(=O)OCS)c1 + [H] | 112.7 |
| acetyl | CC(=O)COC(=O)c1cccc(C(C)(C)C)c1 | CC(=O)COC(=O)c1c[c]cc(C(C)(C)C)c1 + [H] | 112.7 |
| chloro | CC(C)(C)c1cccc(C(=O)OCCl)c1 | CC(C)(C)c1c[c]cc(C(=O)OCCl)c1 + [H] | 112.8 |
| carbamoyl | CC(C)(C)c1cccc(C(=O)OCC(N)=O)c1 | CC(C)(C)c1c[c]cc(C(=O)OCC(N)=O)c1 + [H] | 112.8 |
| trifluoromethyl | CC(C)(C)c1cccc(C(=O)OCC(F)(F)F)c1 | CC(C)(C)c1c[c]cc(C(=O)OCC(F)(F)F)c1 + [H] | 112.9 |
| nitro | CC(C)(C)c1cccc(C(=O)OC[N+](=O)[O-])c1 | CC(C)(C)c1c[c]cc(C(=O)OC[N+](=O)[O-])c1 + [H] | 112.9 |